Enthalpies of isomers, calculated (isolated molecules, 298.15 K)

C9H14F2N5O4PS (±1.3 kJ/mol)

isomer: ΔH relative to the lowest isomer listed (kJ/mol)
- CP(C)c1nncn1[C@@H](S)C(=O)O[C@@H](NO)/C(=N\O)C(F)F: 6
- CP(C)c1nncn1[C@@H](S)C(=O)O[C@H](NO)/C(=N\O)C(F)F: 12
- CP(C)c1nncn1[C@@H](S)C(=O)O[C@H](NO)/C(=N/O)C(F)F: 12
- CP(C)c1nncn1[C@@H](S)C(=O)O[C@@H](NO)/C(=N/O)C(F)F: 0

C6H11N (±0.7 kJ/mol)

- C=C(/C=C/C)CN: 0
- C=C(/C=C\C)CN: 13

C4H9NO3 (±1.5 kJ/mol)

- COCCCON=O: 371
- NCCOCC(=O)O: 67
- CN[C@@H](CO)C(=O)O: 49
- C[C@@H](O)[C@H](O)C(N)=O: 0
- O=[N+]([O-])CCCCO: 323
- NC(O)(O)C[C@@H]1CO1: 138
- CC(C)(CO)[N+](=O)[O-]: 296
- NCCC(=O)OCO: 38
- NCCOC(=O)CO: 67
- NC[C@@H](O)[C@@H](O)C=O: 105
- CC(C)CO[N+](=O)[O-]: 420
- COCC(=O)NCO: 81